Vibrations of CC(C)([C@@H]1CSC[C@@H](C(F)(F)F)C1)S(C)(=O)=O, C10H17F3O2S2, computed (isolated molecules, harmonic)

Frequencies (harmonic, cm-1): 23, 42, 57, 79, 110, 146, 154, 205, 213, 227, 243, 247, 251, 261, 275, 283, 308, 324, 326, 344, 368, 386, 447, 458, 498, 514, 526, 541, 570, 598, 652, 692, 751, 774, 789, 800, 842, 866, 876, 902, 963, 966, 970, 985, 998, 1026, 1060, 1090, 1121, 1141, 1153, 1163, 1176, 1197, 1216, 1229, 1242, 1261, 1291, 1300, 1326, 1340, 1350, 1352, 1366, 1380, 1405, 1414, 1425, 1436, 1461, 1465, 1469, 1473, 1491, 1501, 1508, 1515, 1523, 3038, 3040, 3044, 3044, 3052, 3053, 3062, 3076, 3117, 3121, 3125, 3132, 3139, 3149, 3151, 3165, 3180
Zero-point energy: 7.402 eV
Entropy at 298.15 K (vibrations below 60 cm^-1 counted as 60): 561.2 J/(mol K)
Rotational constants (GHz): 0.608, 0.290, 0.233